**Calculated deprotonation enthalpies (isolated molecules, 298.15 K, ±0.5 kcal/mol)**

C=CC=CC(=C)O:

ion formed	atom	deprotonation enthalpy (kcal/mol)
C=CC=CC(=C)[O-]	O	351.4

CN(C)c1cccc(CO)n1:

ion formed	atom	deprotonation enthalpy (kcal/mol)
CN(C)c1cccc(C[O-])n1	O	372.7

C=CC(O)OC:

ion formed	atom	deprotonation enthalpy (kcal/mol)
C=CC([O-])OC	O	363.0

O=CN(CCC(=O)O)Cc1ccc(Cl)cc1:

ion formed	atom	deprotonation enthalpy (kcal/mol)
O=CN(CCC(=O)[O-])Cc1ccc(Cl)cc1	O	330.7
O=CN(C[CH-]C(=O)O)Cc1ccc(Cl)cc1	C	347.5

CC(=O)Oc1cocc1S(C)(=O)=O:

ion formed	atom	deprotonation enthalpy (kcal/mol)
[CH2-]C(=O)Oc1cocc1S(C)(=O)=O	C	353.1
[CH2-]S(=O)(=O)c1cocc1OC(C)=O	C	361.3

CP(C)c1n[nH]nc1Cl:

ion formed	atom	deprotonation enthalpy (kcal/mol)
CP(C)c1n[n-]nc1Cl	N	332.0